## Computed enthalpies of isomers (isolated molecules, 298.15 K)

### C6H6N2O3 (±0.5 kcal/mol)

| isomer | relative enthalpy (kcal/mol) |
| --- | --- |
| N#C[C@H]1C(=O)OC[C@@H]1C(N)=O | 0.0 |
| N#CC[C@](O)(C#N)CC(=O)O | 9.7 |
| COC(=O)[C@](O)(C#N)CC#N | 25.3 |
| COC(=O)CC(O)(C#N)C#N | 29.7 |
| N#CCCC(=O)/C=C/[N+](=O)[O-] | 93.5 |
| N#CC/C=C/C(=O)C[N+](=O)[O-] | 94.6 |
| C=C(CO/C=C/C#N)[N+](=O)[O-] | 112.6 |
| C#CC[C@](O)(C#N)C[N+](=O)[O-] | 120.9 |

### C7H8N2O2 (±0.5 kcal/mol)

| isomer | relative enthalpy (kcal/mol) |
| --- | --- |
| O=Cc1cnc(CCO)cn1 | 0.0 |
| COc1cc(/C=N/O)ccn1 | 26.8 |

### C16H24N4O (±0.3 kcal/mol)

| isomer | relative enthalpy (kcal/mol) |
| --- | --- |
| C[C@H](O)[C@H]1C[C@@H](CCCc2nccc3[nH]cnc23)CCN1 | 0.0 |
| C[C@H](O)[C@@H]1C[C@@H](CCCc2nccc3[nH]cnc23)CCN1 | 0.3 |
| C[C@H](O)[C@H]1C[C@H](CCCc2nccc3[nH]cnc23)CCN1 | 0.8 |
| C[C@H](O)[C@@H]1C[C@H](CCCc2nccc3[nH]cnc23)CCN1 | 3.0 |

### C22H32N2 (±0.3 kcal/mol)

| isomer | relative enthalpy (kcal/mol) |
| --- | --- |
| c1cc2c(c(N[C@H]3CC[C@]45CNCC[C@@H]4CCC[C@@H]5C3)c1)CCC2 | 0.0 |
| c1cc2c(c(N[C@H]3CC[C@]45CNCC[C@H]4CCC[C@H]5C3)c1)CCC2 | 0.3 |
| c1cc2c(c(N[C@H]3CC[C@@]45CNCC[C@H]4CCC[C@H]5C3)c1)CCC2 | 1.9 |
| c1cc2c(c(N[C@H]3CC[C@]45CNCC[C@H]4CCC[C@@H]5C3)c1)CCC2 | 6.7 |

### C5H6Cl2 (±0.17 kcal/mol)

| isomer | relative enthalpy (kcal/mol) |
| --- | --- |
| C=C(/C=C/Cl)CCl | 0.0 |
| C=C(/C=C\Cl)CCl | 2.4 |

### C8H15BO3 (±0.2 kcal/mol)

| isomer | relative enthalpy (kcal/mol) |
| --- | --- |
| C=C[C@H](CC)OC/C=C\B(O)O | 0.0 |
| C=C[C@H](CC)OC/C=C/B(O)O | 0.6 |

### C10H17NOS (±0.2 kcal/mol)

| isomer | relative enthalpy (kcal/mol) |
| --- | --- |
| C1C[C@]23CCSC[C@H]2COC[C@@H]3N1 | 0.0 |
| C1C[C@]23CCSC[C@@H]2COC[C@@H]3N1 | 0.2 |
| C1C[C@]23CCSC[C@H]2COC[C@H]3N1 | 2.1 |
| C1C[C@]23CCSC[C@@H]2COC[C@H]3N1 | 19.2 |

### C11H11ClFN4O2P (±0.3 kcal/mol)

| isomer | relative enthalpy (kcal/mol) |
| --- | --- |
| C[P@](CNO/C=N\O)c1c(F)cc(Cl)c2nccnc12 | 0.0 |
| C[P@](CNO/C=N/O)c1c(F)cc(Cl)c2nccnc12 | 1.7 |